# Enthalpies of homolysis (computed, isolated molecules, 298.15 K, ±0.5 kcal/mol)

## COc1ccc(NC(=O)NCC(C)=O)cc1

bond	radicals formed	enthalpy of homolysis (kcal/mol)
C-H	COc1[c]cc(NC(=O)NCC(C)=O)cc1 + [H] (hydrogen atom)	112.6
C-H	COc1c[c]c(NC(=O)NCC(C)=O)cc1 + [H] (hydrogen atom)	112.0
C-N	COc1cc[c]cc1 + CC(=O)CNC([NH])=O	105.8
C-O	C[O] (methoxy radical) + CC(=O)CNC(=O)Nc1cc[c]cc1	102.1
N-H	COc1ccc(NC(=O)[N]CC(C)=O)cc1 + [H] (hydrogen atom)	101.9
C-H	[CH2]Oc1ccc(NC(=O)NCC(C)=O)cc1 + [H] (hydrogen atom)	97.5
C-H	[CH2]C(=O)CNC(=O)Nc1ccc(OC)cc1 + [H] (hydrogen atom)	96.3
C-N	COc1ccc(N[C]=O)cc1 + CC(=O)C[NH]	94.8
N-H	COc1ccc([N]C(=O)NCC(C)=O)cc1 + [H] (hydrogen atom)	88.9
C-C	COc1ccc(NC(=O)NC[C]=O)cc1 + [CH3] (methyl radical)	87.2
C-N	COc1ccc(NC([NH])=O)cc1 + [CH2]C(C)=O	84.6
C-H	COc1ccc(NC(=O)N[CH]C(C)=O)cc1 + [H] (hydrogen atom)	79.9
C-N	COc1ccc([NH])cc1 + CC(=O)CN[C]=O	79.4
C-C	[CH2]NC(=O)Nc1ccc(OC)cc1 + C[C]=O (acetyl radical)	79.4
C-O	[CH3] (methyl radical) + CC(=O)CNC(=O)Nc1ccc([O])cc1	60.6

## CC1CCNCC1

bond	radicals formed	enthalpy of homolysis (kcal/mol)
C-H	[CH2]C1CCNCC1 + [H] (hydrogen atom)	102.0
C-H	CC1[CH]CNCC1 + [H] (hydrogen atom)	100.4
C-H	C[C]1CCNCC1 + [H] (hydrogen atom)	97.3
N-H	CC1CC[N]CC1 + [H] (hydrogen atom)	95.2
C-H	CC1C[CH]NCC1 + [H] (hydrogen atom)	91.9
C-C	[CH3] (methyl radical) + [CH]1CCNCC1	89.4

## C#CC(C=C)OC(C)=N

bond	radicals formed	enthalpy of homolysis (kcal/mol)
C-H	[C]#CC(C=C)OC(C)=N + [H] (hydrogen atom)	133.2
C-H	[CH]=CC(C#C)OC(C)=N + [H] (hydrogen atom)	112.1
C-H	C#CC([C]=C)OC(C)=N + [H] (hydrogen atom)	110.6
C-C	[C]#C + C=C[CH]OC(C)=N	105.1
N-H	C#CC(C=C)OC(C)=[N] + [H] (hydrogen atom)	98.7
C-O	C#CC([O])C=C + C[C]=N	98.6
C-H	C#CC(C=C)OC([CH2])=N + [H] (hydrogen atom)	96.5
C-C	C#CC(C=C)O[C]=N + [CH3] (methyl radical)	95.3
C-C	C#C[CH]OC(C)=N + [CH]=C (vinyl radical)	87.3
C-H	C#C[C](C=C)OC(C)=N + [H] (hydrogen atom)	78.2
C-O	C#C[CH]C=C + CC(=N)[O]	55.6

## O=Cc1cocc1Br

bond	radicals formed	enthalpy of homolysis (kcal/mol)
C-H	O=Cc1co[c]c1Br + [H] (hydrogen atom)	122.1
C-H	O=Cc1[c]occ1Br + [H] (hydrogen atom)	120.5
C-C	[CH]=O (formyl radical) + Brc1[c]coc1	105.6
C-H	O=[C]c1cocc1Br + [H] (hydrogen atom)	90.5
C-Br	O=Cc1[c]coc1 + [Br] (bromine atom)	86.3